## Proton affinities (calculated, isolated molecules, 298.15 K, from a machine-learned potential, ±2 kJ/mol)

### O=C(O)CCC(Br)c1ccc(C(F)(F)F)cc1

ion formed: atom; proton affinity (kJ/mol)
- OC(=[OH+])CCC(Br)c1ccc(C(F)(F)F)cc1: O; 817
- O=C([OH2+])CCC(Br)c1ccc(C(F)(F)F)cc1: O; 739

### O=C(O)CCCCBr

- OC(=[OH+])CCCCBr: O; 835

### O=CC(Br)CCOc1ccccc1

- O=CC(Br)CC[OH+]c1ccccc1: O; 861